# Vibrations, calculated (isolated molecules, harmonic)

## O=C(NC1CCCC1)c1nn[nH]n1, C7H11N5O

Frequencies (harmonic, cm-1): 30, 48, 56, 69, 96, 174, 216, 252, 313, 379, 444, 500, 505, 623, 641, 680, 702, 740, 804, 817, 823, 855, 898, 911, 922, 966, 1026, 1027, 1044, 1061, 1072, 1103, 1129, 1194, 1199, 1215, 1234, 1252, 1253, 1277, 1308, 1318, 1324, 1343, 1352, 1358, 1390, 1468, 1488, 1501, 1502, 1521, 1528, 1589, 1763, 3052, 3055, 3061, 3070, 3097, 3102, 3110, 3119, 3128, 3610, 3656
Zero-point energy: 5.354 eV
Entropy at 298.15 K (vibrations below 60 cm^-1 counted as 60): 453.8 J/(mol K)
Rotational constants (GHz): 1.852, 0.437, 0.392

## CN(C)[C@H]1CCC[C@H]1C(=O)OO, C8H15NO3

Frequencies (harmonic, cm-1): 50, 68, 88, 101, 164, 193, 211, 250, 256, 283, 308, 347, 394, 418, 454, 486, 523, 572, 638, 764, 772, 792, 864, 906, 908, 921, 934, 980, 1012, 1042, 1069, 1077, 1100, 1115, 1140, 1164, 1187, 1208, 1229, 1242, 1259, 1290, 1304, 1317, 1329, 1342, 1353, 1388, 1422, 1444, 1475, 1490, 1496, 1500, 1502, 1502, 1513, 1518, 1520, 1787, 2892, 2937, 2943, 3063, 3067, 3076, 3092, 3094, 3108, 3110, 3119, 3133, 3144, 3146, 3509
Zero-point energy: 6.349 eV
Entropy at 298.15 K (vibrations below 60 cm^-1 counted as 60): 457.9 J/(mol K)
Rotational constants (GHz): 1.095, 0.879, 0.606

## OCCC#CCF, C5H7FO

Frequencies (harmonic, cm-1): 6, 60, 123, 174, 241, 355, 363, 392, 475, 591, 749, 871, 945, 1038, 1048, 1074, 1101, 1169, 1212, 1247, 1274, 1362, 1393, 1411, 1428, 1476, 1511, 1517, 2317, 3030, 3053, 3070, 3102, 3117, 3118, 3812
Zero-point energy: 3.052 eV
Entropy at 298.15 K (vibrations below 60 cm^-1 counted as 60): 375.8 J/(mol K)
Rotational constants (GHz): 5.319, 1.155, 0.987

## O=C[C@H](O)[C@H](O)[C@@H]1CO1, C5H8O4

Frequencies (harmonic, cm-1): 72, 88, 123, 173, 266, 289, 319, 349, 446, 466, 507, 540, 664, 773, 784, 856, 884, 942, 1000, 1036, 1104, 1116, 1140, 1168, 1175, 1185, 1252, 1263, 1298, 1306, 1370, 1384, 1413, 1439, 1466, 1531, 1763, 2993, 3034, 3065, 3127, 3181, 3226, 3704, 3729
Zero-point energy: 3.658 eV
Entropy at 298.15 K (vibrations below 60 cm^-1 counted as 60): 389.7 J/(mol K)
Rotational constants (GHz): 3.824, 0.973, 0.846

## O=C[C@H](O)[C@@H](O)[C@@H]1CO1, C5H8O4

Frequencies (harmonic, cm-1): 71, 78, 129, 187, 237, 269, 311, 343, 420, 464, 490, 590, 663, 727, 800, 844, 872, 944, 996, 1048, 1073, 1107, 1148, 1164, 1174, 1185, 1243, 1276, 1296, 1324, 1382, 1393, 1415, 1451, 1461, 1529, 1765, 3004, 3024, 3025, 3126, 3173, 3224, 3716, 3778
Zero-point energy: 3.654 eV
Entropy at 298.15 K (vibrations below 60 cm^-1 counted as 60): 391.4 J/(mol K)
Rotational constants (GHz): 2.538, 1.228, 1.129

## O=P(O)(O)O[P@](=O)(O)OCB(O)O, CH7BO9P2

Frequencies (harmonic, cm-1): 26, 54, 81, 95, 114, 148, 189, 198, 204, 260, 284, 288, 320, 346, 394, 408, 433, 443, 477, 490, 528, 546, 567, 625, 661, 748, 784, 794, 869, 893, 935, 956, 974, 1003, 1032, 1042, 1080, 1120, 1123, 1203, 1275, 1302, 1321, 1334, 1426, 1480, 1486, 3054, 3132, 3458, 3603, 3850, 3853, 3853
Zero-point energy: 3.544 eV
Entropy at 298.15 K (vibrations below 60 cm^-1 counted as 60): 500.0 J/(mol K)
Rotational constants (GHz): 0.865, 0.506, 0.370